Enthalpies of isomers of C11H12N2O3, calculated (isolated molecules, 298.15 K, machine-learned potential, ±1.1 kJ/mol)

isomer	enthalpy above the lowest of these (kJ/mol)
O=[N+]([O-])c1ccc(/C(CC2CC2)=N\O)cc1	7
O=[N+]([O-])c1ccc(/C(CC2CC2)=N/O)cc1	0